# Conformers of Oc1cccc(-c2ccccc2)c1C(F)(F)F (calculated, isolated molecules, atoms numbered as in the SMILES, hydrogens last, machine-learned potential, ±0.1 kcal/mol)

conformer: shape | ΔE (kcal/mol)
1: H18-O1-C2-C3 -180°; C5-C6-C7-C8 -89°; C6-C13-C14-F15 -61° | 0.00
2: H18-O1-C2-C3 1°; C5-C6-C7-C8 59°; C6-C13-C14-F15 16° | 2.17